Geometry (calculated, isolated molecules, Å, at the energy minimum)

C[C@](O)(CC1(O)CC1)[C@H]1CCN1CN, C10H20N2O2

Rotational constants (GHz): 0.845, 0.592, 0.532

34
C[C@](O)(CC1(O)CC1)[C@H]1CCN1CN C10H20N2O2
C -1.6429 -2.2346 0.1427
C -0.5737 -1.1522 0.1162
O 0.6442 -1.8029 -0.2571
C -0.4280 -0.5688 1.5317
C 0.7203 0.3771 1.7967
O 0.6123 1.6499 1.2446
C 2.1268 -0.1727 1.9730
C 1.3436 0.3735 3.1477
C -0.9625 -0.1732 -0.9938
C -2.1401 0.7980 -0.7919
C -1.2848 1.8264 -1.5443
N -0.0801 0.9909 -1.2988
C 0.8136 0.8876 -2.4538
N 2.0283 0.1484 -2.2500
H -1.6877 -2.7373 -0.8224
H -1.4032 -2.9739 0.9044
H -2.6212 -1.8067 0.3622
H 1.3574 -1.2777 0.1188
H -1.3547 -0.0695 1.8211
H -0.3115 -1.4285 2.1956
H 0.4982 1.5243 0.2752
H 2.9291 0.4430 1.5954
H 2.2985 -1.2404 1.9511
H 0.9837 -0.3316 3.8818
H 1.6384 1.3399 3.5251
H -1.1006 -0.7700 -1.9054
H -3.0910 0.5206 -1.2359
H -2.2802 1.0714 0.2504
H -1.5323 1.8676 -2.6094
H -1.2190 2.8354 -1.1428
H 1.0628 1.9106 -2.7388
H 0.2725 0.4297 -3.2924
H 2.5679 0.5541 -1.4968
H 1.8160 -0.8084 -2.0002

C[C@](O)(CC1(O)CC1)[C@@H]1CCN1CN, C10H20N2O2

Rotational constants (GHz): 1.152, 0.416, 0.356

34
C[C@](O)(CC1(O)CC1)[C@@H]1CCN1CN C10H20N2O2
C 0.9213 1.8729 -0.8982
C 0.3399 0.7422 -0.0725
O 0.4756 1.1225 1.3023
C 1.0632 -0.5912 -0.3060
C 2.5432 -0.5647 -0.0193
O 2.8812 -0.2496 1.3022
C 3.5091 -0.1457 -1.0927
C 3.4260 -1.5900 -0.6398
C -1.1501 0.5901 -0.3657
C -2.0643 1.7878 -0.0439
C -2.9822 0.7762 0.6585
N -1.8770 -0.2122 0.6536
C -2.2669 -1.5677 0.2827
N -3.0548 -2.2437 1.2815
H 0.3584 2.7886 -0.7250
H 0.8833 1.6302 -1.9603
H 1.9588 2.0476 -0.6232
H -0.1758 0.5790 1.7706
H 0.9086 -0.9041 -1.3419
H 0.6070 -1.3459 0.3404
H 2.2571 0.4307 1.5880
H 3.1255 0.1019 -2.0720
H 4.3689 0.4207 -0.7691
H 4.2287 -1.9559 -0.0184
H 2.9856 -2.3125 -1.3112
H -1.3008 0.2100 -1.3840
H -1.5902 2.4768 0.6497
H -2.4821 2.3307 -0.8856
H -3.8124 0.4565 0.0175
H -3.3640 1.0296 1.6456
H -2.8493 -1.5502 -0.6494
H -1.3618 -2.1434 0.0970
H -3.9403 -1.7755 1.4196
H -2.5697 -2.2418 2.1688

C[C@](O)(C[C@H]1C[C@H]2COC[C@@H]2[C@H](F)[C@H]1C(F)F)c1nnon1, C13H18F3N3O3

Rotational constants (GHz): 0.431, 0.195, 0.169

40
C[C@](O)(C[C@H]1C[C@H]2COC[C@@H]2[C@H](F)[C@H]1C(F)F)c1nnon1 C13H18F3N3O3
C 2.9371 2.6678 1.1631
C 2.3307 1.4281 0.5109
O 2.6106 1.4156 -0.8790
C 0.8118 1.4311 0.6868
C 0.0490 0.1656 0.2825
C -1.3783 0.2331 0.8560
C -2.1160 -1.0431 0.5144
C -3.5850 -1.1821 0.8570
O -4.0811 -2.1918 -0.0297
C -3.1468 -2.4049 -1.0970
C -2.1720 -1.2469 -0.9924
C -0.7886 -1.3822 -1.5717
F -0.1661 -2.5048 -1.0138
C 0.0922 -0.1740 -1.2277
C -0.1759 1.0142 -2.1292
F -1.3803 1.6064 -1.8658
F -0.2216 0.6148 -3.4310
C 2.9222 0.2065 1.1543
N 2.6858 -0.1529 2.4687
N 3.3521 -1.1914 2.6978
O 4.0412 -1.5278 1.5425
N 3.7429 -0.6163 0.5804
H 2.7601 2.6688 2.2375
H 2.4852 3.5546 0.7234
H 4.0124 2.6979 0.9874
H 3.5491 1.2501 -1.0090
H 0.6201 1.5986 1.7485
H 0.4263 2.3080 0.1620
H 0.5286 -0.6849 0.7778
H -1.3052 0.3663 1.9377
H -1.9121 1.0969 0.4535
H -1.5796 -1.8928 0.9476
H -4.1177 -0.2411 0.6812
H -3.7701 -1.5064 1.8798
H -2.6402 -3.3617 -0.9548
H -3.6966 -2.4260 -2.0367
H -2.6260 -0.3596 -1.4421
H -0.8036 -1.5424 -2.6483
H 1.1134 -0.4676 -1.4759
H 0.5922 1.7764 -2.0468

C[C@](O)(C[C@H]1C[C@H]2COC[C@@H]2[C@H](F)[C@@H]1C(F)F)c1nnon1, C13H18F3N3O3

Rotational constants (GHz): 0.359, 0.211, 0.150

40
C[C@](O)(C[C@H]1C[C@H]2COC[C@@H]2[C@H](F)[C@@H]1C(F)F)c1nnon1 C13H18F3N3O3
C -3.9925 -0.0268 0.7284
C -2.6344 -0.2618 0.0693
O -2.3658 -1.6488 -0.0354
C -1.5257 0.3593 0.9205
C -0.1076 -0.1606 0.6553
C 0.2898 -0.0816 -0.8278
C 1.6932 -0.6144 -1.0077
C 2.3600 -0.5417 -2.3659
O 3.7659 -0.5942 -2.0933
C 4.0050 -0.3221 -0.7061
C 2.6783 0.1943 -0.1824
C 2.3594 0.0955 1.2840
F 2.4575 -1.2373 1.6979
C 0.9275 0.5734 1.5437
C 0.6263 0.4366 3.0275
F -0.3998 1.2575 3.3888
F 1.6940 0.8349 3.7698
C -2.7012 0.3375 -1.3125
N -3.1572 -0.3878 -2.3979
N -3.1666 0.3817 -3.3899
O -2.7262 1.6256 -2.9727
N -2.4421 1.5640 -1.6428
H -4.7937 -0.4340 0.1103
H -4.1707 1.0388 0.8676
H -4.0053 -0.5238 1.6960
H -3.0234 -2.0469 -0.6136
H -1.5634 1.4433 0.7921
H -1.7937 0.1610 1.9562
H -0.0850 -1.2176 0.9334
H -0.4148 -0.6705 -1.4150
H 0.2347 0.9543 -1.1794
H 1.7312 -1.6505 -0.6587
H 2.1100 -1.3709 -3.0253
H 2.1162 0.3991 -2.8719
H 4.8145 0.4024 -0.6308
H 4.2979 -1.2423 -0.1962
H 2.5736 1.2490 -0.4621
H 3.0596 0.6589 1.8978
H 0.9031 1.6456 1.3214
H 0.3715 -0.5790 3.3273

C[C@](O)(C[C@H]1C[C@@H]2COC[C@H]2[C@H](F)[C@H]1C(F)F)c1nnon1, C13H18F3N3O3

Rotational constants (GHz): 0.354, 0.250, 0.166

40
C[C@](O)(C[C@H]1C[C@@H]2COC[C@H]2[C@H](F)[C@H]1C(F)F)c1nnon1 C13H18F3N3O3
C -0.4311 -0.6813 3.6596
C -0.2841 -1.0774 2.1912
O 0.4577 -2.2774 2.0718
C 0.4733 0.0146 1.4289
C 1.1494 -0.4441 0.1283
C 0.1850 -1.0507 -0.9058
C -0.6634 0.0358 -1.5329
C -1.6415 -0.3130 -2.6379
O -1.8300 0.9020 -3.3727
C -0.8399 1.8627 -2.9871
C 0.2110 1.0561 -2.2517
C 1.1080 1.7296 -1.2565
F 1.9662 2.6232 -1.9061
C 1.9674 0.6807 -0.5521
C 2.9839 1.3644 0.3404
F 2.3825 2.2160 1.2213
F 3.6593 0.4441 1.0810
C -1.6736 -1.3053 1.6503
N -2.2836 -2.5458 1.7131
N -3.4474 -2.4193 1.2605
O -3.6271 -1.0942 0.9008
N -2.4799 -0.4118 1.1682
H -1.0034 -1.4338 4.2037
H 0.5598 -0.6015 4.1015
H -0.9452 0.2751 3.7489
H -0.0320 -2.9855 2.5006
H 1.2474 0.3759 2.1025
H -0.2100 0.8498 1.2658
H 1.8616 -1.2173 0.4111
H 0.7714 -1.5403 -1.6892
H -0.4158 -1.8327 -0.4415
H -1.2203 0.5632 -0.7527
H -1.2282 -1.0809 -3.3000
H -2.6100 -0.6488 -2.2687
H -0.4705 2.3553 -3.8833
H -1.2880 2.6137 -2.3279
H 0.8389 0.5319 -2.9806
H 0.5324 2.3200 -0.5406
H 2.5595 0.2022 -1.3395
H 3.7105 1.9444 -0.2226

C[C@](O)(C[C@H]1C[C@@H]2COC[C@@H]2[C@@H](F)[C@H]1C(F)F)c1nnon1, C13H18F3N3O3

Rotational constants (GHz): 0.420, 0.202, 0.170

40
C[C@](O)(C[C@H]1C[C@@H]2COC[C@@H]2[C@@H](F)[C@H]1C(F)F)c1nnon1 C13H18F3N3O3
C -2.6197 3.0587 -0.6381
C -1.9200 1.8743 0.0279
O -1.4308 2.2306 1.3064
C -0.7194 1.4468 -0.8207
C 0.2772 0.5088 -0.1374
C -0.2975 -0.8832 0.1460
C 0.7182 -1.8642 0.7284
C 1.0157 -1.6496 2.2211
O 2.4021 -1.9268 2.4208
C 2.9315 -2.4798 1.2211
C 2.1224 -1.8318 0.1093
C 2.5826 -0.4074 -0.1128
F 3.8179 -0.4302 -0.7680
C 1.6099 0.4484 -0.9093
C 1.5538 0.0158 -2.3618
F 0.7881 -1.0977 -2.5448
F 0.9936 0.9971 -3.1241
C -2.9343 0.7724 0.1621
N -3.4378 0.0552 -0.9085
N -4.2973 -0.7387 -0.4574
O -4.3824 -0.5516 0.9164
N -3.5034 0.4220 1.2727
H -3.4824 3.3707 -0.0489
H -2.9607 2.7928 -1.6380
H -1.9190 3.8876 -0.7065
H -2.1752 2.3905 1.8933
H -1.0954 1.0070 -1.7450
H -0.1982 2.3649 -1.0976
H 0.5308 0.9668 0.8223
H -0.7215 -1.2960 -0.7684
H -1.1142 -0.7895 0.8640
H 0.3305 -2.8756 0.5980
H 0.4114 -2.3095 2.8456
H 0.8282 -0.6194 2.5315
H 3.9930 -2.2451 1.1837
H 2.8043 -3.5671 1.2056
H 2.1728 -2.3845 -0.8281
H 2.7545 0.0730 0.8526
H 2.0296 1.4576 -0.9471
H 2.5413 -0.1933 -2.7664